# Reaction enthalpies from bond strengths, computed (isolated molecules, 298.15 K, bond dissociation enthalpies in kJ/mol, from a machine-learned potential, ±2 kJ/mol)

Cc1cc(C=O)no1 + OO (hydrogen peroxide) -> O (water) + O=Cc1cc(CO)on1; broken H-C in Cc1cc(C=O)no1 379.1, O-O in OO (hydrogen peroxide) 209.5; formed H-O in O (water) 496.4, C-O in O=Cc1cc(CO)on1 333.8; ΔH 588.6 - 830.2 = -241.6 kJ/mol